**Geometry, calculated (gas phase, Å, at the energy minimum)**

26
C8H15NO2
N -0.0449 1.0080 1.2567
C -1.2259 -0.9431 -0.6475
H -1.8083 -1.5599 0.0397
H 1.0554 1.6624 2.9667
H 1.5154 -2.3340 0.2017
H -0.1364 -0.9341 1.8994
H 0.8417 -0.4382 -0.9298
C -0.7572 -0.6103 -3.0605
C 0.5955 1.9314 0.3290
H -0.4797 0.8211 3.2902
H 0.1555 2.9174 0.4690
O 0.6216 -2.3323 -0.1524
H 1.9795 -0.4651 2.3708
O 1.8316 -0.5031 1.4247
H -1.6020 0.0764 -0.5810
C 0.0242 1.5131 2.6158
C 0.4236 -0.3454 1.1670
H 0.4135 1.6288 -0.6994
H -2.4595 -1.5548 -2.3082
C -0.2230 0.1334 -3.8453
H 1.6770 2.0056 0.4892
C 0.2197 -0.9719 -0.2043
C -1.3985 -1.4766 -2.0716
H 0.2400 0.7759 -4.5521
H -0.4855 2.4735 2.6704
H -0.9734 -2.4781 -2.1382
SMILES: C#CCC[C@H](O)[C@@H](O)N(C)C

23
C6H14O2S
H 1.8994 -1.1142 2.1035
H -0.7721 -1.5187 -2.3318
H 0.5481 -1.0360 3.2560
H -1.7186 -0.1431 1.0533
C -0.9066 0.1409 -0.9483
H 0.9005 -0.9433 -0.4644
C 0.8332 -0.9242 2.2148
H -0.5050 0.0533 -3.0855
C 0.5765 0.0947 -0.5858
H -1.5584 -1.6304 0.1077
C 1.0418 0.8626 0.6476
C -1.8075 -0.5680 0.0564
H -1.2053 1.1901 -0.9949
H -2.8485 -0.4925 -0.2574
H -2.1373 -0.4456 -2.6338
H 0.2697 -1.6364 1.6127
O 0.5132 0.4173 1.8696
C -1.0906 -0.4742 -2.3322
O 2.4380 0.7732 0.6350
S 0.5058 2.6163 0.6677
H 1.1585 0.4949 -1.4176
H 1.1036 2.9148 -0.4915
H 2.7614 1.3685 1.3188
SMILES: CO[C@](O)(S)CC(C)C

16
C5H6F3NO
C -0.9059 0.6074 0.8464
H 0.3571 1.7270 -1.6381
C 0.0694 -0.2882 -2.2373
H -0.0886 -0.1035 -3.2934
H -1.9464 0.8277 0.6201
O -0.7938 0.3514 2.1906
H -1.2992 1.1578 -1.4784
C 0.4234 0.0102 2.7028
H 0.7186 -2.2604 -2.5375
C -0.2486 0.8694 -1.3391
N 0.0565 0.5816 0.0491
F 0.9015 -1.1026 2.1665
C 0.5116 -1.4740 -1.8270
F 0.2372 -0.1976 3.9956
H 0.6857 -1.6768 -0.7801
F 1.3216 0.9705 2.5597
SMILES: C=CC/N=C/OC(F)(F)F

16
C5H6F3NO
C 0.2672 1.0247 -0.3833
H 1.0111 3.0372 -0.8061
H 2.5566 3.2320 1.0493
C -0.1974 -1.0838 0.4845
H 2.0954 1.5302 1.6257
H -0.7856 1.3212 -0.3985
F -2.4777 -2.6319 0.5643
C -1.7703 -2.4551 -0.5503
F -2.5893 -2.4674 -1.5801
F -0.9340 -3.4866 -0.6530
H 0.4849 0.6435 -1.3854
C 1.9725 2.3338 0.9153
C 1.1235 2.2207 -0.1022
H -0.1078 -1.9144 1.1717
N 0.4659 -0.0320 0.5975
O -1.1148 -1.2719 -0.5491
SMILES: C=CC/N=C\OC(F)(F)F